# Computed enthalpies of isomers (gas phase, 298.15 K, machine-learned potential, ±0.015 eV)

## C12H19N3O3S

isomer                                           relative enthalpy (eV)
CNCO[C@@H]1CC[C@H]([C@@H](C(=O)O)n2ccc(S)c2)N1   0.048
CNCO[C@@H]1CC[C@@H]([C@@H](C(=O)O)n2ccc(S)c2)N1  0.029
CNCO[C@@H]1CC[C@H]([C@H](C(=O)O)n2ccc(S)c2)N1    0.029
CNCO[C@@H]1CC[C@@H]([C@H](C(=O)O)n2ccc(S)c2)N1   0.000

## C5H12NOPS

isomer                       relative enthalpy (eV)
CSC[C@@H](N=O)P(C)C          2.717
CP(C)[N@@]1C[C@H]1[S@](C)=O  2.120
CSC/C(=N/O)P(C)C             2.026
CP(C)CC(=S)OCN               0.603
CP(C)CSC(=O)CN               0.285
CP(C)CNC(=O)CS               0.000